# Geometry and vibrations (calculated, gas phase, Å, at the energy minimum)

## OCn1cnnc1, C3H5N3O

12
OCn1cnnc1
O 0.2148 2.1209 0.1308
N -0.1167 -0.2159 -0.0806
C 0.1569 -1.2026 0.8214
C 0.3823 -0.6994 -1.2545
H -0.1131 -1.1400 1.8616
H 0.3387 -0.1547 -2.1811
C -0.7133 1.0758 0.1703
H -1.2236 1.0092 1.1315
H -1.4399 1.2899 -0.6076
H 0.8458 2.0057 0.8451
N 0.9070 -1.8818 -1.0879
N 0.7610 -2.2070 0.2510

Harmonic vibrations (cm^-1): 67, 130, 286, 355, 453, 643, 686, 743, 825, 855, 952, 1002, 1010, 1078, 1108, 1203, 1215, 1238, 1378, 1389, 1428, 1441, 1501, 1517, 1560, 3064, 3144, 3262, 3273, 3834
Zero-point energy: 243.1 kJ/mol
Entropy at 298.15 K (vibrations below 60 cm^-1 counted as 60): 331.5 J/(mol K)
Rotational constants (GHz): 7.446, 1.988, 1.730

## C[C@@H](Oc1ccccc1)O[N+](=O)[O-], C8H9NO4

22
C[C@@H](Oc1ccccc1)O[N+](=O)[O-]
O -1.1599 0.6324 -2.3898
O -2.6753 -0.6328 -3.3004
C 0.6340 -0.3389 0.1172
C 1.7395 -0.9014 -0.5125
H 4.1335 1.2013 0.6492
H -0.0674 1.1885 1.4686
O -0.5683 -0.9673 -0.0976
H -3.4621 0.0831 1.2048
C 3.1547 0.7695 0.5014
N -2.0731 -0.1506 -2.3876
O -2.5597 -0.5893 -1.1285
H -1.9567 -0.2714 2.0761
C 2.9953 -0.3470 -0.3158
H -1.4903 0.8635 -0.1378
H 1.5946 -1.7611 -1.1502
C -1.7341 -0.1921 -0.0367
H 2.1579 2.1793 1.7735
C -2.5471 -0.5040 1.1927
C 0.7801 0.7656 0.9488
H -2.7935 -1.5627 1.2053
C 2.0460 1.3195 1.1284
H 3.8517 -0.7839 -0.8092

Harmonic vibrations (cm^-1): 16, 46, 65, 117, 142, 204, 229, 272, 301, 377, 419, 447, 471, 521, 567, 622, 665, 703, 712, 765, 773, 831, 835, 857, 907, 934, 960, 979, 1000, 1018, 1046, 1101, 1120, 1145, 1172, 1181, 1193, 1271, 1320, 1331, 1356, 1379, 1420, 1427, 1490, 1493, 1500, 1533, 1640, 1651, 1719, 3062, 3106, 3149, 3157, 3186, 3193, 3202, 3210, 3216
Zero-point energy: 441.0 kJ/mol
Entropy at 298.15 K (vibrations below 60 cm^-1 counted as 60): 448.3 J/(mol K)
Rotational constants (GHz): 1.528, 0.496, 0.425

## C[C@@H](CNC(=O)c1nncs1)c1nnsn1, C7H8N6OS2

24
C[C@@H](CNC(=O)c1nncs1)c1nnsn1
C -1.2513 -1.1686 -1.5355
N -4.1267 1.5605 -0.1409
C 2.5514 0.5007 0.1648
H -0.5440 -0.3591 -1.7134
H -0.7469 -2.1104 -1.7428
N -3.6384 0.4150 -0.4853
S -3.1378 2.2522 0.9912
C -0.6105 -1.3704 0.9140
C 4.3115 2.0104 -0.1347
N 2.2594 1.6907 0.6040
N 3.2829 2.5771 0.4325
C -1.7418 -1.1432 -0.0877
S 4.1196 0.3509 -0.5089
C 1.6192 -0.6640 0.2103
H -0.1631 -2.3440 0.7270
H 5.2176 2.5525 -0.3517
H -2.4636 -1.9527 0.0477
N -2.0575 1.0484 1.0446
H 0.2880 0.5515 1.1295
C -2.4741 0.1350 0.1876
H -1.0021 -1.3537 1.9303
N 0.4481 -0.3913 0.8098
O 1.9473 -1.7364 -0.2718
H -2.0874 -1.0510 -2.2205

Harmonic vibrations (cm^-1): 25, 32, 41, 50, 77, 123, 149, 174, 204, 241, 262, 274, 328, 369, 419, 464, 499, 552, 562, 622, 635, 646, 664, 679, 763, 771, 788, 799, 821, 840, 880, 887, 923, 969, 986, 1016, 1060, 1083, 1127, 1145, 1182, 1204, 1256, 1277, 1290, 1318, 1347, 1392, 1403, 1420, 1427, 1480, 1483, 1494, 1498, 1521, 1580, 1741, 3047, 3050, 3072, 3128, 3133, 3143, 3245, 3598
Zero-point energy: 440.7 kJ/mol
Entropy at 298.15 K (vibrations below 60 cm^-1 counted as 60): 515.5 J/(mol K)
Rotational constants (GHz): 0.849, 0.226, 0.192

## C#C[C@@H]1CS1, C4H4S

9
C#C[C@@H]1CS1
H -0.9322 -0.5649 -1.2948
H 1.6807 -2.3692 1.5675
C 1.0524 -1.7273 1.0023
H 0.6413 1.6716 0.1194
C -0.2034 1.3296 -0.4601
C 0.3332 -0.9951 0.3704
C -0.5118 -0.1240 -0.4017
S -1.6867 0.9429 0.4955
H -0.3735 1.8364 -1.3985

Harmonic vibrations (cm^-1): 171, 199, 439, 512, 632, 655, 663, 685, 862, 930, 997, 1076, 1128, 1159, 1361, 1482, 2179, 3140, 3174, 3239, 3466
Zero-point energy: 168.4 kJ/mol
Entropy at 298.15 K (vibrations below 60 cm^-1 counted as 60): 306.3 J/(mol K)
Rotational constants (GHz): 11.015, 2.666, 2.371

## C=CCc1ccc([SiH3])o1, C7H10OSi

19
C=CCc1ccc([SiH3])o1
H -2.3017 -0.1119 -0.3232
H -1.1520 -2.4614 1.3120
C -0.2182 -0.0915 0.0950
H 1.4609 4.0109 -0.9523
C -1.6117 -0.4950 0.4316
H 3.5561 2.9614 -0.3815
Si 2.1344 3.0922 -0.0155
H -3.1564 -2.2669 -0.9968
C 0.8633 -0.7715 -0.3653
C -1.7520 -1.9814 0.5472
H -2.6243 -3.7876 -0.0912
H 2.0127 3.6413 1.3474
H -1.8819 -0.0214 1.3787
C 1.9121 0.1913 -0.4960
H 2.9192 0.0148 -0.8325
H 0.9001 -1.8232 -0.5868
C 1.4042 1.3954 -0.1088
O 0.0867 1.2223 0.2593
C -2.5515 -2.7177 -0.2211

Harmonic vibrations (cm^-1): 38, 69, 103, 127, 140, 204, 262, 354, 418, 468, 588, 592, 632, 664, 716, 760, 807, 869, 924, 926, 942, 946, 951, 973, 976, 993, 1022, 1032, 1137, 1167, 1207, 1219, 1251, 1318, 1327, 1390, 1462, 1483, 1540, 1633, 1698, 2258, 2261, 2269, 3032, 3072, 3144, 3158, 3238, 3252, 3269
Zero-point energy: 384.5 kJ/mol
Entropy at 298.15 K (vibrations below 60 cm^-1 counted as 60): 412.8 J/(mol K)
Rotational constants (GHz): 5.108, 0.602, 0.553